Geometry of CO[C@@H]1CC[C@H]2CCO[C@]21CCc1ccnnc1, C14H20N2O2 (calculated, gas phase, Å, at the energy minimum)

Rotational constants (GHz): 0.851, 0.309, 0.272

38
CO[C@@H]1CC[C@H]2CCO[C@]21CCc1ccnnc1 C14H20N2O2
C -2.5515 -0.7144 -0.8822
O -1.2825 -0.9684 -0.3154
C -0.2567 -0.1892 -0.9059
C 0.2141 -0.7812 -2.2302
C 1.0446 -2.0004 -1.8079
C 1.6455 -1.6470 -0.4299
C 3.1270 -1.2805 -0.4690
C 3.0763 0.1397 -1.0005
O 1.9044 0.7149 -0.4245
C 0.9843 -0.3135 -0.0165
C 0.7511 -0.1992 1.4828
C 0.3685 1.2020 1.9693
C -1.0501 1.5951 1.6736
C -2.1378 0.9560 2.2360
C -3.4061 1.4098 1.8919
N -3.6346 2.4162 1.0493
N -2.5940 3.0419 0.5017
C -1.3599 2.6472 0.8082
H -2.5966 -1.0171 -1.9311
H -2.8062 0.3470 -0.8098
H -3.2754 -1.2953 -0.3172
H -0.5811 0.8508 -0.9975
H -0.6130 -1.0344 -2.8911
H 0.8309 -0.0426 -2.7429
H 1.8184 -2.2423 -2.5369
H 0.3995 -2.8721 -1.7140
H 1.4405 -2.4278 0.3000
H 3.5505 -1.2892 0.5360
H 3.7132 -1.9494 -1.0967
H 2.9966 0.1490 -2.0924
H 3.9276 0.7523 -0.7107
H 1.6839 -0.4847 1.9750
H -0.0094 -0.9244 1.7735
H 1.0504 1.9293 1.5294
H 0.5104 1.2386 3.0513
H -2.0178 0.1260 2.9196
H -4.2959 0.9514 2.3018
H -0.5692 3.2063 0.3227